Tautomers (computed, isolated molecules, 298.15 K, from a machine-learned potential, ±2 kJ/mol)

| tautomer A | tautomer B | ΔH (A to B) (kJ/mol) | ΔG (A to B) (kJ/mol) |
| --- | --- | --- | --- |
| FC(F)(F)c1cc(S)ccn1 | FC(F)(F)c1cc(=S)cc[nH]1 | 36 | 37 |
| FC(F)(F)c1cc(S)ccn1 | FC(F)(F)C1=NC=CC(=S)C1 | 109 | 107 |
| O=NC(Cc1ccc(F)cc1)C1CCC1 | ON=C(Cc1ccc(F)cc1)C1CCC1 | -71 | -69 |